Conformers of O=[N+]([O-])c1cccc(C2CC2)c1 (calculated, isolated molecules, atoms numbered as in the SMILES, hydrogens last, from a machine-learned potential, ±0.1 kcal/mol)

conformer,shape,ΔE (kcal/mol)
1,O1-N2-C4-C5 0°; C7-C8-C9-C10 -146°,0.00
2,O1-N2-C4-C5 0°; C7-C8-C9-C10 35°,0.20
3,O1-N2-C4-C5 179°; C7-C8-C9-C10 126°,1.22